Computed enthalpies of isomers (isolated molecules, 298.15 K, machine-learned potential, ±0.015 eV)

C18H33N3O

| isomer | relative enthalpy (eV) |
| --- | --- |
| CC(=O)N[C@H]1CN[C@@H](C(C)C)[C@H]2C[C@H](N)C[C@@]23CCCC[C@H]13 | 0.319 |
| CC(=O)N[C@H]1CN[C@H](C(C)C)[C@H]2C[C@@H](N)C[C@@]23CCCC[C@H]13 | 0.192 |
| CC(=O)N[C@H]1CN[C@@H](C(C)C)[C@H]2C[C@H](N)C[C@@]23CCCC[C@@H]13 | 0.163 |
| CC(=O)N[C@H]1CN[C@@H](C(C)C)[C@H]2C[C@H](N)C[C@]23CCCC[C@H]13 | 0.000 |

C10H17N3O

| isomer | relative enthalpy (eV) |
| --- | --- |
| C=COCCCC(C)(C)c1nnc[nH]1 | 1.217 |
| C[C@H]1CCCC[C@H](Cc2nnco2)N1 | 0.932 |
| CO[C@H]1CC[C@H](NCc2c[nH]cn2)C1 | 0.875 |
| Cc1ncc(NC(C)(C)C)nc1CO | 0.000 |

C11H12ClF4N3O3S2

| isomer | relative enthalpy (eV) |
| --- | --- |
| O=C(Nc1ncsn1)[C@H](F)[C@H]1CCO[C@H](OC(F)(F)F)C[C@@H](Cl)S1 | 0.157 |
| O=C(Nc1ncsn1)[C@H](F)[C@H]1CCO[C@H](OC(F)(F)F)C[C@H](Cl)S1 | 0.101 |
| O=C(Nc1ncsn1)[C@H](F)[C@H]1CCO[C@@H](OC(F)(F)F)C[C@@H](Cl)S1 | 0.064 |
| O=C(Nc1ncsn1)[C@H](F)[C@H]1CCO[C@@H](OC(F)(F)F)C[C@H](Cl)S1 | 0.000 |

C4H5NO2S

| isomer | relative enthalpy (eV) |
| --- | --- |
| C#C[C@H](NS)C(=O)O | 2.835 |
| C#CN(SC)C(=O)O | 2.782 |
| C#CCN(S)C(=O)O | 2.568 |
| C[S@](=O)c1cnco1 | 2.506 |
| N#CCSCC(=O)O | 0.813 |
| O=C1C[C@H](S)C(=O)N1 | 0.000 |